## Conformers (calculated, isolated molecules, atoms numbered as in the SMILES, hydrogens last, machine-learned potential, ±0.1 kcal/mol)

### C#C/C=N\OC(=O)CSC

conformer: shape | ΔE (kcal/mol)
1: C3-N4-O5-C6 179°; N4-O5-C6-O7 -4°; O5-C6-C8-S9 -90°; C6-C8-S9-C10 -68° | 0.00
2: C3-N4-O5-C6 -174°; N4-O5-C6-O7 -178°; O5-C6-C8-S9 79°; C6-C8-S9-C10 67° | 0.28
3: C3-N4-O5-C6 -179°; N4-O5-C6-O7 -2°; O5-C6-C8-S9 -77°; C6-C8-S9-C10 84° | 0.70
4: C3-N4-O5-C6 179°; N4-O5-C6-O7 -2°; O5-C6-C8-S9 175°; C6-C8-S9-C10 67° | 1.18

### C=C(CO/C=C/Br)Cc1ccccc1

1: C1-C2-C3-O4 128°; C2-C3-O4-C5 175°; C3-O4-C5-C6 1°; C1-C2-C8-C9 121°; C2-C8-C9-C10 -77° | 0.00
2: C1-C2-C3-O4 -4°; C2-C3-O4-C5 179°; C3-O4-C5-C6 0°; C1-C2-C8-C9 -122°; C2-C8-C9-C10 -114° | 0.87
3: C1-C2-C3-O4 -124°; C2-C3-O4-C5 -177°; C3-O4-C5-C6 -1°; C1-C2-C8-C9 -2°; C2-C8-C9-C10 92° | 0.90

### C=C(CO/C=C\Br)Cc1ccccc1

1: C1-C2-C3-O4 -131°; C2-C3-O4-C5 66°; C3-O4-C5-C6 -156°; C1-C2-C8-C9 -122°; C2-C8-C9-C10 77° | 0.00
2: C1-C2-C3-O4 -133°; C2-C3-O4-C5 -163°; C3-O4-C5-C6 168°; C1-C2-C8-C9 -125°; C2-C8-C9-C10 -107° | 0.54
3: C1-C2-C3-O4 -131°; C2-C3-O4-C5 -170°; C3-O4-C5-C6 164°; C1-C2-C8-C9 -124°; C2-C8-C9-C10 -103° | 0.55